Bonds broken and formed, calculated (gas phase, 298.15 K, bond dissociation enthalpies in kcal/mol, machine-learned potential, ±0.5 kcal/mol):

COc1cc(C)no1 + [H][H] (hydrogen) → COc1ccno1 + C (methane)
Broken: C-C in COc1cc(C)no1 109.3, H-H in [H][H] (hydrogen) 104.1
Formed: C-H in COc1ccno1 115.9, C-H in C (methane) 104.7
ΔH = 213.4 - 220.6 = -7.2 kcal/mol

NC(=O)CC(=O)O + Br (hydrogen bromide) → O=C(O)Br + CC(N)=O (acetamide)
Broken: C-C in NC(=O)CC(=O)O 89.7, Br-H in Br (hydrogen bromide) 87.2
Formed: C-Br in O=C(O)Br 68.8, C-H in CC(N)=O (acetamide) 98.5
ΔH = 176.9 - 167.3 = 9.6 kcal/mol

NCCNC(=O)CC(F)(F)F + F (hydrogen fluoride) → FF (fluorine) + NCCNC(=O)CC(F)F
Broken: F-C in NCCNC(=O)CC(F)(F)F 126.6, F-H in F (hydrogen fluoride) 136.3
Formed: F-F in FF (fluorine) 38.3, C-H in NCCNC(=O)CC(F)F 102.5
ΔH = 262.9 - 140.8 = 122.1 kcal/mol